Isomers of C11H23NO, computed (gas phase, 298.15 K, machine-learned potential, ±0.2 kcal/mol)

| isomer | enthalpy above the lowest of these (kcal/mol) |
| --- | --- |
| CCCC(C)(C)[C@H]1C[C@@H](C)NCO1 | 0.0 |
| CCCC(C)(C)[C@H]1C[C@H](C)NCO1 | 3.1 |